**Isomers, computed (gas phase, 298.15 K, from a machine-learned potential, ±1.2 kJ/mol)**

C20H38ClNO2:

isomer: ΔH relative to the lowest isomer listed (kJ/mol)
CC(C)[C@H]1C[C@H]([C@H](O)CCO)[C@H](C(C)(C)C)[C@@H]2CC[C@H](Cl)[C@H]2CN1: 11
CC(C)[C@H]1C[C@H]([C@H](O)CCO)[C@H](C(C)(C)C)[C@H]2CC[C@@H](Cl)[C@H]2CN1: 5
CC(C)[C@H]1C[C@H]([C@@H](O)CCO)[C@@H](C(C)(C)C)[C@@H]2CC[C@H](Cl)[C@@H]2CN1: 4
CC(C)[C@H]1C[C@H]([C@H](O)CCO)[C@@H](C(C)(C)C)[C@H]2CC[C@H](Cl)[C@@H]2CN1: 0

C8H14N2O2:

CC(=O)[C@H]1C[C@H]2N[C@H](NO)C[C@@H]21: 103
CC(=O)[C@H]1C[C@H]2N[C@@H](NO)C[C@@H]21: 102
CC(=O)[C@H]1C[C@H]2N[C@@H](NO)C[C@H]21: 9
CC(=O)[C@H]1C[C@H]2N[C@H](NO)C[C@H]21: 0